Geometry and vibrations, calculated (gas phase, Å, at the energy minimum)

C=C/C=C(\C)C(N)=O, C6H9NO:

Harmonic vibrations (cm^-1): 49, 121, 160, 177, 192, 244, 320, 380, 385, 401, 520, 572, 614, 671, 762, 790, 938, 947, 963, 1017, 1018, 1061, 1092, 1131, 1222, 1324, 1340, 1386, 1424, 1460, 1499, 1507, 1625, 1642, 1689, 1755, 3029, 3086, 3149, 3151, 3167, 3182, 3247, 3615, 3754
Zero-point energy: 88.3 kcal/mol
Entropy at 298.15 K (vibrations below 60 cm^-1 counted as 60): 387.8 J/(mol K)
Rotational constants (GHz): 4.144, 1.180, 0.924

17
C=C/C=C(\C)C(N)=O
C -2.984 0.685 -1.081
C -1.844 0.014 -0.871
C -0.768 0.556 -0.064
C 0.413 -0.028 0.207
C 0.838 -1.380 -0.286
C 1.349 0.760 1.074
N 2.552 0.171 1.332
O 1.063 1.845 1.547
H -3.140 1.665 -0.650
H -3.778 0.271 -1.685
H -1.722 -0.963 -1.319
H -0.927 1.537 0.370
H 1.091 -2.039 0.546
H 0.054 -1.864 -0.859
H 1.714 -1.308 -0.934
H 3.225 0.720 1.835
H 2.865 -0.640 0.838

C=C/C=C(/C)C=O, C6H8O:

Harmonic vibrations (cm^-1): 99, 150, 161, 187, 223, 270, 395, 419, 468, 663, 670, 830, 908, 940, 968, 997, 1016, 1056, 1073, 1167, 1264, 1327, 1369, 1422, 1437, 1457, 1479, 1498, 1636, 1688, 1726, 2982, 3047, 3113, 3135, 3139, 3150, 3195, 3248
Zero-point energy: 77.2 kcal/mol
Entropy at 298.15 K (vibrations below 60 cm^-1 counted as 60): 361.4 J/(mol K)
Rotational constants (GHz): 5.631, 1.470, 1.174

15
C=C/C=C(/C)C=O
C -1.604 0.848 -2.203
C -1.303 0.446 -0.961
C 0.065 0.157 -0.566
C 0.515 -0.253 0.641
C 1.963 -0.518 0.908
C -0.398 -0.465 1.776
O -0.013 -0.838 2.865
H -2.621 1.061 -2.495
H -0.831 0.971 -2.950
H -2.100 0.333 -0.240
H 0.802 0.293 -1.352
H 2.561 -0.328 0.020
H 2.321 0.111 1.722
H 2.111 -1.549 1.225
H -1.468 -0.269 1.610

C=C/C=C(\C)C=O, C6H8O:

Harmonic vibrations (cm^-1): 73, 98, 145, 172, 282, 290, 396, 435, 447, 674, 685, 845, 909, 943, 970, 998, 1022, 1046, 1068, 1167, 1254, 1324, 1383, 1410, 1431, 1467, 1481, 1490, 1640, 1694, 1739, 2930, 3053, 3113, 3132, 3150, 3154, 3188, 3248
Zero-point energy: 77.1 kcal/mol
Entropy at 298.15 K (vibrations below 60 cm^-1 counted as 60): 366.0 J/(mol K)
Rotational constants (GHz): 7.307, 1.318, 1.124

15
C=C/C=C(\C)C=O
C -2.796 -0.161 0.331
C -1.540 -0.427 -0.050
C -0.420 0.405 0.339
C 0.877 0.223 0.014
C 1.446 -0.874 -0.824
C 1.831 1.212 0.542
O 3.025 1.176 0.336
H -3.022 0.696 0.951
H -3.620 -0.791 0.032
H -1.346 -1.291 -0.671
H -0.661 1.263 0.960
H 2.196 -1.425 -0.258
H 1.960 -0.454 -1.688
H 0.685 -1.567 -1.170
H 1.386 2.016 1.156

C=C/C=C(/C=C)C(=O)C(C)C, C10H14O:

Harmonic vibrations (cm^-1): 33, 44, 97, 130, 142, 156, 185, 209, 241, 247, 279, 300, 333, 365, 425, 476, 560, 583, 672, 712, 731, 795, 897, 912, 922, 932, 937, 962, 980, 1011, 1012, 1022, 1072, 1117, 1145, 1171, 1210, 1246, 1323, 1326, 1330, 1366, 1395, 1408, 1420, 1443, 1469, 1493, 1495, 1509, 1518, 1615, 1661, 1674, 1752, 3035, 3044, 3060, 3115, 3118, 3122, 3133, 3138, 3147, 3148, 3158, 3181, 3243, 3245
Zero-point energy: 133.4 kcal/mol
Entropy at 298.15 K (vibrations below 60 cm^-1 counted as 60): 463.5 J/(mol K)
Rotational constants (GHz): 1.335, 0.851, 0.629

25
C=C/C=C(/C=C)C(=O)C(C)C
C 2.040 -3.033 -1.220
C 1.237 -2.156 -0.601
C 0.098 -1.546 -1.256
C -0.721 -0.621 -0.710
C -1.850 -0.084 -1.457
C -2.794 0.720 -0.949
C -0.483 -0.108 0.683
O -0.634 -0.820 1.653
C 0.027 1.318 0.803
C 1.544 1.284 0.586
C -0.327 1.925 2.150
H 2.882 -3.478 -0.711
H 1.864 -3.325 -2.247
H 1.426 -1.893 0.431
H -0.101 -1.860 -2.276
H -1.923 -0.400 -2.491
H -2.776 1.043 0.084
H -3.617 1.062 -1.558
H -0.419 1.901 -0.005
H 2.022 0.700 1.373
H 1.805 0.844 -0.376
H 1.946 2.295 0.621
H -1.406 1.961 2.298
H 0.063 2.939 2.217
H 0.098 1.332 2.957

C=C/C=C(\C=C)C(=O)C(C)C, C10H14O:

Harmonic vibrations (cm^-1): 30, 46, 78, 115, 127, 155, 207, 214, 230, 245, 298, 315, 358, 397, 398, 443, 509, 639, 675, 709, 768, 784, 878, 910, 932, 935, 942, 950, 978, 983, 1002, 1016, 1087, 1110, 1149, 1171, 1208, 1286, 1313, 1316, 1358, 1365, 1392, 1408, 1422, 1440, 1469, 1492, 1494, 1508, 1517, 1606, 1660, 1671, 1741, 3036, 3046, 3054, 3114, 3121, 3123, 3131, 3147, 3158, 3162, 3178, 3196, 3246, 3262
Zero-point energy: 133.6 kcal/mol
Entropy at 298.15 K (vibrations below 60 cm^-1 counted as 60): 466.4 J/(mol K)
Rotational constants (GHz): 1.379, 0.740, 0.569

25
C=C/C=C(\C=C)C(=O)C(C)C
C -0.646 -3.194 -2.261
C -1.138 -2.064 -1.736
C -0.453 -1.338 -0.684
C -0.877 -0.210 -0.064
C -2.111 0.483 -0.432
C -2.626 1.562 0.172
C -0.054 0.327 1.073
O -0.583 0.688 2.104
C 1.443 0.472 0.859
C 2.167 0.716 2.172
C 1.665 1.622 -0.129
H -1.170 -3.725 -3.042
H 0.290 -3.611 -1.914
H -2.080 -1.684 -2.105
H 0.476 -1.787 -0.355
H -2.633 0.092 -1.295
H -3.532 2.008 -0.210
H -2.178 1.998 1.052
H 1.817 -0.442 0.395
H 1.804 1.628 2.642
H 3.237 0.818 1.995
H 2.005 -0.102 2.872
H 2.728 1.734 -0.339
H 1.303 2.559 0.298
H 1.145 1.449 -1.070

C=C/C=C(\C=C)C(=O)C1CC1, C10H12O:

Harmonic vibrations (cm^-1): 38, 41, 108, 122, 124, 202, 219, 272, 282, 320, 326, 390, 476, 484, 628, 696, 707, 779, 801, 822, 841, 873, 903, 928, 938, 948, 970, 990, 1024, 1038, 1060, 1095, 1096, 1113, 1131, 1168, 1217, 1225, 1261, 1316, 1320, 1353, 1429, 1451, 1461, 1475, 1499, 1624, 1668, 1679, 1712, 3147, 3149, 3152, 3156, 3167, 3187, 3193, 3216, 3242, 3245, 3246, 3259
Zero-point energy: 120.1 kcal/mol
Entropy at 298.15 K (vibrations below 60 cm^-1 counted as 60): 441.7 J/(mol K)
Rotational constants (GHz): 1.680, 0.687, 0.519

23
C=C/C=C(\C=C)C(=O)C1CC1
C -1.678 2.336 -2.216
C -1.731 1.161 -1.574
C -0.665 0.711 -0.700
C -0.586 -0.486 -0.075
C -1.536 -1.593 -0.250
C -2.008 -2.007 -1.430
C 0.460 -0.715 0.968
O 0.282 -1.562 1.826
C 1.702 0.103 0.965
C 2.174 0.601 2.318
C 2.901 -0.509 1.649
H -2.490 2.669 -2.845
H -0.816 2.984 -2.128
H -2.599 0.525 -1.682
H 0.101 1.449 -0.495
H -1.797 -2.128 0.653
H -2.685 -2.847 -1.489
H -1.708 -1.541 -2.358
H 1.895 0.731 0.111
H 1.540 0.342 3.152
H 2.629 1.579 2.347
H 3.865 -0.301 1.212
H 2.750 -1.502 2.041